Computed reaction thermochemistry (gas phase, 298.15 K, ±0.8 kcal/mol)

reaction: type; reaction enthalpy (kcal/mol)
CC(C)C1CC([N+](=O)[O-])CCC1=NO + O ⇌ CC(C)C1CC([N+](=O)[O-])CCC1=O + NO: reverse of the oxime formation; 11.0
COC1(O)CCC([N+](=O)[O-])CC1C(C)C ⇌ CC(C)C1CC([N+](=O)[O-])CCC1=O + CO: reverse of the addition of methanol to the carbonyl group; 8.1
CC(C)C1CC([N+](=O)[O-])CCC1O ⇌ CC(C)C1CC([N+](=O)[O-])CCC1=O + [H][H]: reverse of the hydrogenation of the C=O bond; 15.5
CC(C)C1CC([N+](=O)[O-])CCC1(O)O ⇌ CC(C)C1CC([N+](=O)[O-])CCC1=O + O: reverse of the hydration of the carbonyl group; 5.8